Reaction energies (computed, gas phase, 298.15 K, ±2 to 5 kJ/mol)

{"reaction": "NS(=O)(=O)C1CCNC1 + ClCl = NS(=O)(=O)C1(Cl)CCNC1 + Cl", "delta_h_kj_per_mol": -116, "gibbs_energy_of_reaction_kj_per_mol": -112}
{"reaction": "NS(=O)(=O)C1CCNC1 + ClCl = NS(=O)(=O)C1CCNC1Cl + Cl", "delta_h_kj_per_mol": -146, "gibbs_energy_of_reaction_kj_per_mol": -142}
{"reaction": "NC(=O)CNS(=O)(=O)c1cccc(N)c1 + ClCl = NC(=O)C(Cl)NS(=O)(=O)c1cccc(N)c1 + Cl", "delta_h_kj_per_mol": -107, "gibbs_energy_of_reaction_kj_per_mol": -104}
{"reaction": "NC(=O)CNS(=O)(=O)c1cccc(N)c1 + ClCl = NC(=O)CNS(=O)(=O)c1ccc(Cl)c(N)c1 + Cl", "delta_h_kj_per_mol": -124, "gibbs_energy_of_reaction_kj_per_mol": -122}
{"reaction": "NC(=O)CNS(=O)(=O)c1cccc(N)c1 + O[N+](=O)[O-] = NC(=O)CNS(=O)(=O)c1cc(N)ccc1[N+](=O)[O-] + O", "delta_h_kj_per_mol": -109, "gibbs_energy_of_reaction_kj_per_mol": -101}
{"reaction": "NC(=O)CNS(=O)(=O)c1cccc(N)c1 + O = N + Nc1cccc(S(=O)(=O)NCC(=O)O)c1", "delta_h_kj_per_mol": 8, "gibbs_energy_of_reaction_kj_per_mol": 8}
{"reaction": "COC1CCN(S)C(=O)C1 + ClCl = COC1CC(=O)N(S)C(Cl)C1 + Cl", "delta_h_kj_per_mol": -136, "gibbs_energy_of_reaction_kj_per_mol": -133}
{"reaction": "COC1CCN(S)C(=O)C1 + ClCl = O=C1CC(OCCl)CCN1S + Cl", "delta_h_kj_per_mol": -134, "gibbs_energy_of_reaction_kj_per_mol": -130}
{"reaction": "CN(C)C[N+](=O)[O-] + ClCl = CN(CCl)C[N+](=O)[O-] + Cl", "delta_h_kj_per_mol": -127, "gibbs_energy_of_reaction_kj_per_mol": -125}
{"reaction": "CN(C)C[N+](=O)[O-] + ClCl = CN(C)C(Cl)[N+](=O)[O-] + Cl", "delta_h_kj_per_mol": -107, "gibbs_energy_of_reaction_kj_per_mol": -106}
{"reaction": "CN(C)C[N+](=O)[O-] + 3 [H][H] = CN(C)CN + 2 O", "delta_h_kj_per_mol": -433, "gibbs_energy_of_reaction_kj_per_mol": -418}
{"reaction": "CC(C)CNC(=O)OCC#N + C = C#N + CCOC(=O)NCC(C)C", "delta_h_kj_per_mol": 14, "gibbs_energy_of_reaction_kj_per_mol": 12}
{"reaction": "CC(C)CNC(=O)OCC#N + O = CC(C)CN + N#CCOC(=O)O", "delta_h_kj_per_mol": 48, "gibbs_energy_of_reaction_kj_per_mol": 42}
{"reaction": "CC(C)CNC(=O)OCC#N + C = CC + CCCNC(=O)OCC#N", "delta_h_kj_per_mol": 20, "gibbs_energy_of_reaction_kj_per_mol": 16}
{"reaction": "CC(C)CNC(=O)OCC#N + ClCl = CC(C)C(Cl)NC(=O)OCC#N + Cl", "delta_h_kj_per_mol": -129, "gibbs_energy_of_reaction_kj_per_mol": -125}
{"reaction": "CC(O)CC1CC1 + ClCl = CC(O)C(Cl)C1CC1 + Cl", "delta_h_kj_per_mol": -134, "gibbs_energy_of_reaction_kj_per_mol": -131}
{"reaction": "CC(O)CC1CC1 = CC(=O)CC1CC1 + [H][H]", "delta_h_kj_per_mol": 62, "gibbs_energy_of_reaction_kj_per_mol": 21}
{"reaction": "CC(O)CC1CC1 + C = CC + OCCC1CC1", "delta_h_kj_per_mol": 30, "gibbs_energy_of_reaction_kj_per_mol": 26}
{"reaction": "CC(O)CC1CC1 = C=CCC1CC1 + O", "delta_h_kj_per_mol": 55, "gibbs_energy_of_reaction_kj_per_mol": 7}
{"reaction": "OB(O)C=CC[SiH3] + Cl = OB(O)C(Cl)CC[SiH3]", "delta_h_kj_per_mol": -50, "gibbs_energy_of_reaction_kj_per_mol": -5}
{"reaction": "OB(O)C=CC[SiH3] + Cl = OB(O)CC(Cl)C[SiH3]", "delta_h_kj_per_mol": -53, "gibbs_energy_of_reaction_kj_per_mol": -7}
{"reaction": "OB(O)C=CC[SiH3] + O = OB(O)C(O)CC[SiH3]", "delta_h_kj_per_mol": -21, "gibbs_energy_of_reaction_kj_per_mol": 28}
{"reaction": "OB(O)C=CC[SiH3] + ClCl = OB(O)C=CC([SiH3])Cl + Cl", "delta_h_kj_per_mol": -110, "gibbs_energy_of_reaction_kj_per_mol": -108}
{"reaction": "CS(=O)(=O)c1oc(C#N)cc1Cc1ccccc1 + O[N+](=O)[O-] = CS(=O)(=O)c1oc(C#N)c([N+](=O)[O-])c1Cc1ccccc1 + O", "delta_h_kj_per_mol": -85, "gibbs_energy_of_reaction_kj_per_mol": -79}
{"reaction": "CS(=O)(=O)c1oc(C#N)cc1Cc1ccccc1 + ClCl = CS(=O)(=O)c1oc(C#N)cc1Cc1cccc(Cl)c1 + Cl", "delta_h_kj_per_mol": -121, "gibbs_energy_of_reaction_kj_per_mol": -118}
{"reaction": "CS(=O)(=O)c1oc(C#N)cc1Cc1ccccc1 + ClCl = CS(=O)(=O)c1oc(C#N)cc1C(Cl)c1ccccc1 + Cl", "delta_h_kj_per_mol": -114, "gibbs_energy_of_reaction_kj_per_mol": -111}
{"reaction": "CS(=O)(=O)c1oc(C#N)cc1Cc1ccccc1 + O = CS(=O)(=O)c1oc(C(N)=O)cc1Cc1ccccc1", "delta_h_kj_per_mol": -101, "gibbs_energy_of_reaction_kj_per_mol": -54}